**Calculated conformers of CC(C)/C=C/C=N\c1ccncc1 (gas phase, atoms numbered as in the SMILES, hydrogens last, from a machine-learned potential, ±0.4 kJ/mol)**

conformer: shape | ΔE (kJ/mol)
1: C1-C2-C4-C5 -119°; C4-C5-C6-N7 180°; C6-N7-C8-C9 -92° | 0.00
2: C1-C2-C4-C5 -120°; C4-C5-C6-N7 179°; C6-N7-C8-C9 -82° | 0.03
3: C1-C2-C4-C5 -117°; C4-C5-C6-N7 -178°; C6-N7-C8-C9 -109° | 0.15
4: C1-C2-C4-C5 4°; C4-C5-C6-N7 -178°; C6-N7-C8-C9 -92° | 0.27